## Deprotonation enthalpies of CC(=O)Nc1cc(Br)oc1Br, calculated (gas phase, 298.15 K, ±2 kJ/mol)

ion formed,atom,deprotonation enthalpy (kJ/mol)
CC(=O)[N-]c1cc(Br)oc1Br,N,1423.5
[CH2-]C(=O)Nc1cc(Br)oc1Br,C,1514.6